## Bond dissociation enthalpies, computed (isolated molecules, 298.15 K, machine-learned potential, ±0.02 eV)

### N=C(CC(F)F)OCC1CO1

| bond | radicals formed | bond dissociation enthalpy (eV) |
| --- | --- | --- |
| C-O | N=C([O])CC(F)F + [CH2]C1CO1 | 3.368 |
| C-C | [CH2]C(=N)OCC1CO1 + F[CH]F | 3.843 |
| C-C | N=[C]OCC1CO1 + [CH2]C(F)F | 4.155 |
| C-C | [CH2]OC(=N)CC(F)F + [CH]1CO1 | 4.188 |
| C-H | N=C(CC(F)F)O[CH]C1CO1 + [H] | 4.193 |
| C-H | N=C([CH]C(F)F)OCC1CO1 + [H] | 4.198 |
| C-O | N=[C]CC(F)F + [O]CC1CO1 | 4.295 |
| N-H | [N]=C(CC(F)F)OCC1CO1 + [H] | 4.309 |
| C-H | N=C(C[C](F)F)OCC1CO1 + [H] | 4.452 |
| C-H | N=C(CC(F)F)OC[C]1CO1 + [H] | 4.490 |
| C-H | N=C(CC(F)F)OCC1[CH]O1 + [H] | 4.516 |
| C-F | N=C(C[CH]F)OCC1CO1 + [F] | 5.261 |

### N=C(CC(F)F)OCOC(F)(F)F

| bond | radicals formed | bond dissociation enthalpy (eV) |
| --- | --- | --- |
| C-O | N=C([O])CC(F)F + [CH2]OC(F)(F)F | 3.570 |
| C-C | [CH2]C(=N)OCOC(F)(F)F + F[CH]F | 3.845 |
| C-O | N=[C]CC(F)F + [O]COC(F)(F)F | 4.146 |
| C-H | N=C([CH]C(F)F)OCOC(F)(F)F + [H] | 4.176 |
| C-C | N=[C]OCOC(F)(F)F + [CH2]C(F)F | 4.202 |
| N-H | [N]=C(CC(F)F)OCOC(F)(F)F + [H] | 4.343 |
| C-O | [CH2]OC(=N)CC(F)F + [O]C(F)(F)F | 4.365 |
| C-O | N=C(CC(F)F)OC[O] + F[C](F)F | 4.367 |
| C-H | N=C(CC(F)F)O[CH]OC(F)(F)F + [H] | 4.397 |
| C-H | N=C(C[C](F)F)OCOC(F)(F)F + [H] | 4.456 |
| C-F | N=C(C[CH]F)OCOC(F)(F)F + [F] | 5.270 |
| C-F | N=C(CC(F)F)OCO[C](F)F + [F] | 5.566 |

### N=C(CC(N)=O)OCCl

| bond | radicals formed | bond dissociation enthalpy (eV) |
| --- | --- | --- |
| C-O | N=C([O])CC(N)=O + [CH2]Cl | 3.389 |
| C-C | [CH2]C(=N)OCCl + N[C]=O | 3.549 |
| C-Cl | [CH2]OC(=N)CC(N)=O + [Cl] | 3.597 |
| C-H | N=C([CH]C(N)=O)OCCl + [H] | 3.949 |
| C-C | N=[C]OCCl + [CH2]C(N)=O | 3.989 |
| C-O | N=[C]CC(N)=O + [O]CCl | 4.056 |
| C-H | N=C(CC(N)=O)O[CH]Cl + [H] | 4.259 |
| N-H | [N]=C(CC(N)=O)OCCl + [H] | 4.333 |
| C-N | N=C(C[C]=O)OCCl + [NH2] | 4.344 |
| N-H | [NH]C(=O)CC(=N)OCCl + [H] | 4.959 |

### N=C(CC(N)=O)OCOC(F)(F)F

| bond | radicals formed | bond dissociation enthalpy (eV) |
| --- | --- | --- |
| C-C | [CH2]C(=N)OCOC(F)(F)F + N[C]=O | 3.536 |
| C-O | N=C([O])CC(N)=O + [CH2]OC(F)(F)F | 3.596 |
| C-H | N=C([CH]C(N)=O)OCOC(F)(F)F + [H] | 3.930 |
| C-C | N=[C]OCOC(F)(F)F + [CH2]C(N)=O | 4.021 |
| C-O | N=[C]CC(N)=O + [O]COC(F)(F)F | 4.084 |
| C-O | [CH2]OC(=N)CC(N)=O + [O]C(F)(F)F | 4.324 |
| C-N | N=C(C[C]=O)OCOC(F)(F)F + [NH2] | 4.360 |
| N-H | [N]=C(CC(N)=O)OCOC(F)(F)F + [H] | 4.361 |
| C-O | N=C(CC(N)=O)OC[O] + F[C](F)F | 4.368 |
| C-H | N=C(CC(N)=O)O[CH]OC(F)(F)F + [H] | 4.392 |
| N-H | [NH]C(=O)CC(=N)OCOC(F)(F)F + [H] | 4.922 |
| C-F | N=C(CC(N)=O)OCO[C](F)F + [F] | 5.546 |

### N=C(CC(N)=O)OCc1ccc(F)cc1

| bond | radicals formed | bond dissociation enthalpy (eV) |
| --- | --- | --- |
| C-O | N=C([O])CC(N)=O + [CH2]c1ccc(F)cc1 | 2.974 |
| C-C | [CH2]C(=N)OCc1ccc(F)cc1 + N[C]=O | 3.528 |
| C-H | N=C(CC(N)=O)O[CH]c1ccc(F)cc1 + [H] | 3.766 |
| C-C | N=[C]OCc1ccc(F)cc1 + [CH2]C(N)=O | 3.944 |
| C-H | N=C([CH]C(N)=O)OCc1ccc(F)cc1 + [H] | 3.946 |
| C-O | N=[C]CC(N)=O + [O]Cc1ccc(F)cc1 | 4.216 |
| N-H | [N]=C(CC(N)=O)OCc1ccc(F)cc1 + [H] | 4.285 |
| C-N | N=C(C[C]=O)OCc1ccc(F)cc1 + [NH2] | 4.351 |
| C-C | [CH2]OC(=N)CC(N)=O + Fc1cc[c]cc1 | 4.472 |
| C-H | N=C(CC(N)=O)OCc1[c]cc(F)cc1 + [H] | 4.872 |
| N-H | [NH]C(=O)CC(=N)OCc1ccc(F)cc1 + [H] | 4.923 |
| C-H | N=C(CC(N)=O)OCc1c[c]c(F)cc1 + [H] | 5.002 |
| C-F | N=C(CC(N)=O)OCc1cc[c]cc1 + [F] | 5.487 |

### N=C(CC1CCC1)OCBr

| bond | radicals formed | bond dissociation enthalpy (eV) |
| --- | --- | --- |
| C-Br | [CH2]OC(=N)CC1CCC1 + [Br] | 2.913 |
| C-O | N=C([O])CC1CCC1 + [CH2]Br | 3.336 |
| C-C | [CH2]C(=N)OCBr + [CH]1CCC1 | 3.683 |
| C-H | N=C([CH]C1CCC1)OCBr + [H] | 3.981 |
| C-O | N=[C]CC1CCC1 + [O]CBr | 4.061 |
| C-C | N=[C]OCBr + [CH2]C1CCC1 | 4.074 |
| C-H | N=C(C[C]1CCC1)OCBr + [H] | 4.220 |
| C-H | N=C(CC1CCC1)O[CH]Br + [H] | 4.235 |
| N-H | [N]=C(CC1CCC1)OCBr + [H] | 4.283 |
| C-H | N=C(CC1C[CH]C1)OCBr + [H] | 4.345 |
| C-H | N=C(CC1[CH]CC1)OCBr + [H] | 4.359 |

### N=C(CC1CCC1)OCC(=O)O

| bond | radicals formed | bond dissociation enthalpy (eV) |
| --- | --- | --- |
| C-O | N=C([O])CC1CCC1 + [CH2]C(=O)O | 3.225 |
| C-C | [CH2]C(=N)OCC(=O)O + [CH]1CCC1 | 3.720 |
| C-C | [CH2]OC(=N)CC1CCC1 + O=[C]O | 3.911 |
| C-H | N=C(CC1CCC1)O[CH]C(=O)O + [H] | 3.983 |
| C-H | N=C([CH]C1CCC1)OCC(=O)O + [H] | 4.020 |
| C-C | N=[C]OCC(=O)O + [CH2]C1CCC1 | 4.158 |
| C-H | N=C(C[C]1CCC1)OCC(=O)O + [H] | 4.275 |
| N-H | [N]=C(CC1CCC1)OCC(=O)O + [H] | 4.283 |
| C-O | N=[C]CC1CCC1 + [O]CC(=O)O | 4.314 |
| C-H | N=C(CC1C[CH]C1)OCC(=O)O + [H] | 4.344 |
| C-H | N=C(CC1[CH]CC1)OCC(=O)O + [H] | 4.374 |
| C-O | N=C(CC1CCC1)OC[C]=O + [OH] | 4.730 |
| O-H | N=C(CC1CCC1)OCC([O])=O + [H] | 4.772 |

### N=C(CC1CCC1)OCc1ccco1

| bond | radicals formed | bond dissociation enthalpy (eV) |
| --- | --- | --- |
| C-O | N=C([O])CC1CCC1 + [CH2]c1ccco1 | 2.780 |
| C-C | [CH2]C(=N)OCc1ccco1 + [CH]1CCC1 | 3.703 |
| C-H | N=C(CC1CCC1)O[CH]c1ccco1 + [H] | 3.825 |
| C-H | N=C([CH]C1CCC1)OCc1ccco1 + [H] | 4.022 |
| C-C | N=[C]OCc1ccco1 + [CH2]C1CCC1 | 4.079 |
| N-H | [N]=C(CC1CCC1)OCc1ccco1 + [H] | 4.242 |
| C-H | N=C(C[C]1CCC1)OCc1ccco1 + [H] | 4.244 |
| C-O | N=[C]CC1CCC1 + [O]Cc1ccco1 | 4.299 |
| C-H | N=C(CC1C[CH]C1)OCc1ccco1 + [H] | 4.347 |
| C-H | N=C(CC1[CH]CC1)OCc1ccco1 + [H] | 4.351 |
| C-C | [CH2]OC(=N)CC1CCC1 + [c]1ccco1 | 4.801 |
| C-H | N=C(CC1CCC1)OCc1cc[c]o1 + [H] | 5.183 |
| C-H | N=C(CC1CCC1)OCc1c[c]co1 + [H] | 5.193 |
| C-H | N=C(CC1CCC1)OCc1[c]cco1 + [H] | 5.228 |